## Bond lengths and angles (calculated, isolated molecules, atoms numbered as in the SMILES, hydrogens last)

### C[C@H]1C[C@H]([N+](=O)[O-])CC[C@H]1N(C)C

| bond | length (Å) |
| --- | --- |
| C1-C2 | 1.526 |
| C2-C3 | 1.531 |
| C3-C4 | 1.518 |
| C4-N5 | 1.502 |
| N5=O6 | 1.222 |
| N5-O7 | 1.222 |
| C4-C8 | 1.517 |
| C8-C9 | 1.526 |
| C9-C10 | 1.529 |
| C10-N11 | 1.465 |
| N11-C12 | 1.456 |
| N11-C13 | 1.455 |
| C10-C2 | 1.540 |

| angle | value (degrees) |
| --- | --- |
| C1-C2-C3 | 112.0 |
| C1-C2-C10 | 112.9 |
| C3-C2-C10 | 110.2 |
| C2-C3-C4 | 111.2 |
| C3-C4-N5 | 109.3 |
| C3-C4-C8 | 110.6 |
| N5-C4-C8 | 109.4 |
| C4-N5-O6 | 117.5 |
| C4-N5-O7 | 117.5 |
| O6-N5-O7 | 125.0 |
| C4-C8-C9 | 110.3 |
| C8-C9-C10 | 112.1 |
| C9-C10-N11 | 111.3 |
| C9-C10-C2 | 110.6 |

### C[C@H]1C[C@H]([N+](=O)[O-])CC[C@@H]1N(C)C

| bond | length (Å) |
| --- | --- |
| C1-C2 | 1.521 |
| C2-C3 | 1.530 |
| C3-C4 | 1.517 |
| C4-N5 | 1.523 |
| N5=O6 | 1.221 |
| N5-O7 | 1.221 |
| C4-C8 | 1.518 |
| C8-C9 | 1.524 |
| C9-C10 | 1.534 |
| C10-N11 | 1.463 |
| N11-C12 | 1.450 |
| N11-C13 | 1.452 |
| C10-C2 | 1.533 |

| angle | value (degrees) |
| --- | --- |
| C1-C2-C3 | 109.8 |
| C1-C2-C10 | 112.0 |
| C3-C2-C10 | 109.9 |
| C2-C3-C4 | 113.6 |
| C3-C4-N5 | 110.7 |
| C3-C4-C8 | 111.8 |
| N5-C4-C8 | 109.7 |
| C4-N5-O6 | 118.1 |
| C4-N5-O7 | 117.3 |
| O6-N5-O7 | 124.6 |
| C4-C8-C9 | 111.1 |
| C8-C9-C10 | 111.3 |
| C9-C10-N11 | 114.8 |
| C9-C10-C2 | 110.3 |

### C[C@H]1C[C@@H]([N+](=O)[O-])CC[C@@H]1N(C)C

| bond | length (Å) |
| --- | --- |
| C1-C2 | 1.521 |
| C2-C3 | 1.529 |
| C3-C4 | 1.519 |
| C4-N5 | 1.502 |
| N5=O6 | 1.222 |
| N5-O7 | 1.222 |
| C4-C8 | 1.518 |
| C8-C9 | 1.525 |
| C9-C10 | 1.534 |
| C10-N11 | 1.462 |
| N11-C12 | 1.450 |
| N11-C13 | 1.451 |
| C10-C2 | 1.534 |

| angle | value (degrees) |
| --- | --- |
| C1-C2-C3 | 110.1 |
| C1-C2-C10 | 111.9 |
| C3-C2-C10 | 109.6 |
| C2-C3-C4 | 111.0 |
| C3-C4-N5 | 109.2 |
| C3-C4-C8 | 111.3 |
| N5-C4-C8 | 109.8 |
| C4-N5-O6 | 117.6 |
| C4-N5-O7 | 117.4 |
| O6-N5-O7 | 125.0 |
| C4-C8-C9 | 108.9 |
| C8-C9-C10 | 111.3 |
| C9-C10-N11 | 114.8 |
| C9-C10-C2 | 110.4 |

### COC(=O)NC(=O)NF

| bond | length (Å) |
| --- | --- |
| C1-O2 | 1.436 |
| O2-C3 | 1.333 |
| C3=O4 | 1.209 |
| C3-N5 | 1.372 |
| N5-C6 | 1.402 |
| C6=O7 | 1.200 |
| C6-N8 | 1.387 |
| N8-F9 | 1.382 |

| angle | value (degrees) |
| --- | --- |
| C1-O2-C3 | 114.2 |
| O2-C3-O4 | 124.9 |
| O2-C3-N5 | 109.5 |
| O4-C3-N5 | 125.5 |
| C3-N5-C6 | 127.6 |
| N5-C6-O7 | 121.2 |
| N5-C6-N8 | 113.1 |
| O7-C6-N8 | 125.4 |
| C6-N8-F9 | 110.4 |

### CS(=O)(=O)[C@H]1C[C@H](C(N)=O)CCC1=O

| bond | length (Å) |
| --- | --- |
| C1-S2 | 1.763 |
| S2=O3 | 1.438 |
| S2=O4 | 1.434 |
| S2-C5 | 1.802 |
| C5-C6 | 1.530 |
| C6-C7 | 1.529 |
| C7-C8 | 1.518 |
| C8-N9 | 1.357 |
| C8=O10 | 1.217 |
| C7-C11 | 1.528 |
| C11-C12 | 1.528 |
| C12-C13 | 1.505 |
| C13=O14 | 1.212 |
| C13-C5 | 1.526 |

| angle | value (degrees) |
| --- | --- |
| C1-S2-O3 | 108.3 |
| C1-S2-O4 | 108.6 |
| C1-S2-C5 | 103.4 |
| O3-S2-O4 | 119.4 |
| O3-S2-C5 | 108.5 |
| O4-S2-C5 | 107.5 |
| S2-C5-C6 | 109.8 |
| S2-C5-C13 | 109.2 |
| C6-C5-C13 | 114.2 |
| C5-C6-C7 | 112.8 |
| C6-C7-C8 | 108.2 |
| C6-C7-C11 | 109.6 |
| C8-C7-C11 | 109.6 |
| C7-C8-N9 | 115.6 |

### CS(=O)(=O)[C@H]1C[C@@H](C(N)=O)CCC1=O

| bond | length (Å) |
| --- | --- |
| C1-S2 | 1.762 |
| S2=O3 | 1.434 |
| S2=O4 | 1.440 |
| S2-C5 | 1.802 |
| C5-C6 | 1.535 |
| C6-C7 | 1.530 |
| C7-C8 | 1.532 |
| C8-N9 | 1.362 |
| C8=O10 | 1.216 |
| C7-C11 | 1.525 |
| C11-C12 | 1.529 |
| C12-C13 | 1.500 |
| C13=O14 | 1.212 |
| C13-C5 | 1.530 |

| angle | value (degrees) |
| --- | --- |
| C1-S2-O3 | 108.5 |
| C1-S2-O4 | 108.6 |
| C1-S2-C5 | 103.0 |
| O3-S2-O4 | 119.3 |
| O3-S2-C5 | 109.0 |
| O4-S2-C5 | 107.2 |
| S2-C5-C6 | 112.0 |
| S2-C5-C13 | 108.2 |
| C6-C5-C13 | 115.0 |
| C5-C6-C7 | 115.2 |
| C6-C7-C8 | 117.5 |
| C6-C7-C11 | 109.8 |
| C8-C7-C11 | 110.5 |
| C7-C8-N9 | 116.9 |